# Calculated bond dissociation enthalpies of CN(CF)c1onc(C(N)=O)c1C(F)(F)F (isolated molecules, 298.15 K, ±0.03 eV)

bond: radicals formed | bond dissociation enthalpy (eV)
C-N: [CH3] (methyl radical) + NC(=O)c1noc([N]CF)c1C(F)(F)F | 3.227
C-N: C[N]c1onc(C(N)=O)c1C(F)(F)F + [CH2]F | 3.372
C-H: [CH2]N(CF)c1onc(C(N)=O)c1C(F)(F)F + [H] (hydrogen atom) | 4.182
C-H: CN([CH]F)c1onc(C(N)=O)c1C(F)(F)F + [H] (hydrogen atom) | 4.309
C-C: CN(CF)c1on[c]c1C(F)(F)F + N[C]=O | 4.468
C-N: CN(CF)c1onc([C]=O)c1C(F)(F)F + [NH2] (amino radical) | 4.480
C-N: C[N]CF + NC(=O)c1no[c]c1C(F)(F)F | 4.658
C-F: [CH2]N(C)c1onc(C(N)=O)c1C(F)(F)F + [F] (fluorine atom) | 4.718
C-C: CN(CF)c1[c]c(C(N)=O)no1 + F[C](F)F | 4.931
N-H: CN(CF)c1onc(C([NH])=O)c1C(F)(F)F + [H] (hydrogen atom) | 5.026
C-F: CN(CF)c1onc(C(N)=O)c1[C](F)F + [F] (fluorine atom) | 5.319